Electron affinities of radicals, calculated (isolated molecules, 298.15 K, ±0.02 eV):

radical: anion | electron affinity (eV)
- [C]#Cc1cc2ccc(S)cc2o1: [C-]#Cc1cc2ccc(S)cc2o1 | 3.406
- C#Cc1cc2ccc([S])cc2o1: C#Cc1cc2ccc([S-])cc2o1 | 2.541
- [CH2]C(=O)NCNC(=O)NCNC(C)=O: [CH2-]C(=O)NCNC(=O)NCNC(C)=O | 2.000
- CC(=O)[N]CNC(=O)NCNC(C)=O: CC(=O)[N-]CNC(=O)NCNC(C)=O | 3.577
- CC(=O)NC[N]C(=O)NCNC(C)=O: CC(=O)NC[N-]C(=O)NCNC(C)=O | 3.284
- O=C([CH]F)C(=O)CC1CCC1: O=C([CH-]F)C(=O)CC1CCC1 | 2.376
- O=C([CH]C1CCC1)C(=O)CF: O=C([CH-]C1CCC1)C(=O)CF | 2.527
- [NH]Cc1nccc(-c2ccc(C(F)(F)F)cc2)n1: [NH-]Cc1nccc(-c2ccc(C(F)(F)F)cc2)n1 | 1.240